Electron affinities of radicals, calculated (gas phase, 298.15 K, machine-learned potential, ±0.02 eV):

| radical | anion | electron affinity (eV) |
| --- | --- | --- |
| [CH2]C(=O)NCC(O)COC | [CH2-]C(=O)NCC(O)COC | 1.920 |
| C#CCC(=N)[CH]C(=O)OC | C#CCC(=N)[CH-]C(=O)OC | 2.445 |
| N=CC=C[O] | N=CC=C[O-] | 2.557 |
| COCC([O])CNC(C)=O | COCC([O-])CNC(C)=O | 2.615 |
| COCC(O)C[N]C(C)=O | COCC(O)C[N-]C(C)=O | 3.108 |
| [C]#CCC(=N)CC(=O)OC | [C-]#CCC(=N)CC(=O)OC | 3.338 |